Binding of pairs of molecules (computed, isolated molecules, best geometry found, against the relaxed molecules far apart, machine-learned potential, ±0.4 kJ/mol)

pair: binding energy (kJ/mol)
hydrogen sulfide (S) with nitrogen (N#N): 3
C=C(C)C(Cl)Cl with methanethiol (CS): 17
O=CC/C=C/[SiH3] with acetone (CC(C)=O): 26
C/N=C(/C)O with acetaldehyde (CC=O): 31